A relaxed molecule: calculated positions (Å); atoms in the order of the SMILES, hydrogens last

# C#CC[C@@H](C=O)CNC(C)=O

atom x y z
C1 3.268 0.195 -2.411
C2 2.463 0.111 -1.518
C3 1.476 0.043 -0.443
C4 0.482 1.219 -0.480
C5 -0.300 1.205 -1.771
O6 -1.510 1.229 -1.822
C7 -0.446 1.230 0.728
N8 -1.269 0.046 0.820
C9 -0.955 -0.989 1.641
C10 -1.946 -2.126 1.661
O11 0.053 -0.996 2.329
H12 3.984 0.254 -3.192
H13 0.930 -0.900 -0.503
H14 1.979 0.043 0.524
H15 1.068 2.145 -0.482
H16 0.299 1.159 -2.694
H17 -1.096 2.102 0.677
H18 0.144 1.283 1.641
H19 -2.076 -0.012 0.225
H20 -1.402 -3.064 1.593
H21 -2.468 -2.110 2.617
H22 -2.678 -2.067 0.858